Geometry and vibrations, calculated (gas phase, Å, at the energy minimum)

COC[C@@H](C)c1conn1, C6H10N2O2

20
COC[C@@H](C)c1conn1 C6H10N2O2
H 0.0209 2.1134 -0.0278
H 1.6282 -2.8425 -0.9879
H 2.6496 -1.7237 -0.0565
H 1.5090 0.6998 -1.3412
H 1.7448 0.4522 0.4011
C 1.9232 -1.8041 -0.8704
H -0.5684 -1.5402 1.5206
O -1.6867 -0.4328 2.8623
H -2.1266 1.5235 -1.1288
C -0.8885 0.6268 1.1172
N -2.0833 0.9315 2.9088
O 0.7574 -1.0637 -0.5863
C -1.2232 0.9520 -1.3325
C -0.2485 1.0630 -0.1602
H -0.7682 1.3391 -2.2441
C -0.9630 -0.5691 1.7489
H 2.3930 -1.4562 -1.7949
H -1.4983 -0.0875 -1.4972
N -1.6133 1.5082 1.8974
C 1.0418 0.3102 -0.4286

Frequencies (harmonic, cm-1): 28, 74, 115, 145, 169, 228, 232, 276, 326, 345, 436, 606, 646, 657, 692, 726, 861, 904, 953, 973, 988, 1029, 1071, 1124, 1135, 1146, 1178, 1191, 1211, 1242, 1270, 1314, 1354, 1384, 1406, 1426, 1442, 1483, 1500, 1502, 1510, 1513, 1527, 1628, 2981, 3000, 3021, 3044, 3057, 3058, 3123, 3138, 3143, 3311
Zero-point energy: 4.454 eV
Entropy at 298.15 K (vibrations below 60 cm^-1 counted as 60): 414.6 J/(mol K)
Rotational constants (GHz): 2.451, 0.872, 0.710

COc1ccc(CSCC#N)cc1, C10H11NOS

24
COc1ccc(CSCC#N)cc1 C10H11NOS
C 0.3591 -0.5515 3.4523
C -1.6585 -0.1284 -0.6272
C -1.4314 -1.7775 1.2701
H -1.1393 0.8497 3.8855
H -0.6739 -2.4312 1.7010
O 0.7147 1.5645 -2.7558
N 1.2800 -1.2013 3.7128
H -1.7349 1.2891 -2.2434
H 2.2608 2.2995 -3.8007
H 1.1806 -1.4437 0.6483
C -0.8428 -0.9149 0.1951
H -0.5410 0.8684 2.2173
C 2.1112 1.6092 -2.9777
C -0.8098 0.2275 3.0563
C -1.1119 0.6841 -1.6007
H 2.6401 1.9740 -2.0958
H -2.2414 -2.4005 0.8911
H -2.7323 -0.1525 -0.4927
S -2.2097 -0.8276 2.6118
C 0.2757 0.7353 -1.7741
C 0.5317 -0.8516 0.0155
H 2.1742 -0.0122 -1.0737
C 1.1015 -0.0343 -0.9639
H 2.4971 0.6259 -3.2514

Frequencies (harmonic, cm-1): 32, 44, 66, 96, 104, 163, 193, 232, 257, 288, 346, 358, 370, 424, 446, 500, 525, 556, 644, 689, 735, 753, 770, 829, 844, 847, 850, 922, 946, 961, 979, 1031, 1081, 1126, 1171, 1183, 1197, 1214, 1215, 1233, 1262, 1279, 1293, 1340, 1356, 1450, 1454, 1476, 1480, 1507, 1518, 1554, 1630, 1663, 2291, 3023, 3059, 3069, 3092, 3114, 3132, 3160, 3177, 3179, 3207, 3222
Zero-point energy: 5.158 eV
Entropy at 298.15 K (vibrations below 60 cm^-1 counted as 60): 475.3 J/(mol K)
Rotational constants (GHz): 1.360, 0.385, 0.332